# Conformers (calculated, isolated molecules, atoms numbered as in the SMILES, hydrogens last, from a machine-learned potential, ±0.1 kcal/mol)

## C[C@@H](COC(F)(F)F)c1ccsc1

| conformer | shape | energy above the lowest (kcal/mol) |
| --- | --- | --- |
| 1 | C1-C2-C3-O4 -64°; C2-C3-O4-C5 175°; C3-O4-C5-F6 -61°; C1-C2-C9-C10 165° | 0.00 |
| 2 | C1-C2-C3-O4 -61°; C2-C3-O4-C5 178°; C3-O4-C5-F6 59°; C1-C2-C9-C10 -57° | 0.04 |
| 3 | C1-C2-C3-O4 61°; C2-C3-O4-C5 -176°; C3-O4-C5-F6 63°; C1-C2-C9-C10 -54° | 0.50 |
| 4 | C1-C2-C3-O4 -173°; C2-C3-O4-C5 -173°; C3-O4-C5-F6 -178°; C1-C2-C9-C10 -56° | 0.53 |
| 5 | C1-C2-C3-O4 58°; C2-C3-O4-C5 175°; C3-O4-C5-F6 179°; C1-C2-C9-C10 121° | 0.90 |

## C[C@@H](COC(F)(F)F)c1ncsn1

| conformer | shape | energy above the lowest (kcal/mol) |
| --- | --- | --- |
| 1 | C1-C2-C3-O4 -177°; C2-C3-O4-C5 -172°; C3-O4-C5-F6 -58°; C1-C2-C9-N10 -69° | 0.00 |
| 2 | C1-C2-C3-O4 -63°; C2-C3-O4-C5 -178°; C3-O4-C5-F6 -179°; C1-C2-C9-N10 66° | 0.12 |
| 3 | C1-C2-C3-O4 -63°; C2-C3-O4-C5 178°; C3-O4-C5-F6 179°; C1-C2-C9-N10 -67° | 0.34 |
| 4 | C1-C2-C3-O4 -172°; C2-C3-O4-C5 -173°; C3-O4-C5-F6 -59°; C1-C2-C9-N10 89° | 0.42 |

## C[C@@H](CO[C@@]12CCC[C@@H]1CC2)c1[nH]ccc1P(C)C

| conformer | shape | energy above the lowest (kcal/mol) |
| --- | --- | --- |
| 1 | C1-C2-C3-O4 61°; C2-C3-O4-C5 -155°; C3-O4-C5-C6 -62°; C1-C2-C12-N13 -83°; C15-C16-P17-C18 57°; hydrogen bond N13-H···O4 2.08 Å | 0.00 |
| 2 | C1-C2-C3-O4 -59°; C2-C3-O4-C5 178°; C3-O4-C5-C6 63°; C1-C2-C12-N13 -22°; C15-C16-P17-C18 41° | 2.14 |
| 3 | C1-C2-C3-O4 -57°; C2-C3-O4-C5 -125°; C3-O4-C5-C6 -173°; C1-C2-C12-N13 -22°; C15-C16-P17-C18 43° | 2.56 |
| 4 | C1-C2-C3-O4 61°; C2-C3-O4-C5 150°; C3-O4-C5-C6 70°; C1-C2-C12-N13 -63°; C15-C16-P17-C18 -50°; hydrogen bond N13-H···O4 2.27 Å | 2.57 |